## Electron affinities of radicals, calculated (gas phase, 298.15 K, ±2 kJ/mol)

radical	anion	electron affinity (kJ/mol)
[NH]CC1C=CNC=C1	[NH-]CC1C=CNC=C1	72
N#C[CH]C1C=CNC=C1	N#C[CH-]C1C=CNC=C1	144
NCC1C=C[N]C=C1	NCC1C=C[N-]C=C1	156
Fc1ccc(C2C=C[N]C=C2)cc1	Fc1ccc(C2C=C[N-]C=C2)cc1	166
N#CCC1C=C[N]C=C1	N#CCC1C=C[N-]C=C1	188
N#Cc1ccc(C2C=C[N]C=C2)cc1	N#Cc1ccc(C2C=C[N-]C=C2)cc1	191